Calculated positions (Å), relaxed molecules. Atoms in the order of the SMILES, hydrogens last

# Nc1ccc([C@@H]2N[C@H]2[C@@H]2CO2)cc1

Bonds of each atom but hydrogen, with their lengths:
N1: C2 1.396, H14 1.007, H15 1.005
C2: N1 1.396, C3 1.397, C13 1.395
C3: C2 1.397, C4 1.386, H16 1.082
C4: C3 1.386, C5 1.396, H17 1.082
C5: C4 1.396, C6 1.488, C12 1.393
C6: C5 1.488, N7 1.480, C8 1.477, H18 1.085
N7: C6 1.480, C8 1.473, H19 1.016
C8: C6 1.477, N7 1.473, C9 1.483, H20 1.083
C9: C8 1.483, C10 1.460, O11 1.429, H21 1.084
C10: C9 1.460, O11 1.434, H22 1.082, H23 1.082
O11: C9 1.429, C10 1.434
C12: C5 1.393, C13 1.389, H24 1.082
C13: C2 1.395, C12 1.389, H25 1.082

Aromatic bonds: C2:C3, C2:C13, C3:C4, C4:C5, C5:C12, C12:C13

{"atoms": ["N", "C", "C", "C", "C", "C", "N", "C", "C", "C", "O", "C", "C", "H", "H", "H", "H", "H", "H", "H", "H", "H", "H", "H", "H"],
 "positions": [[2.526, -1.462, -3.535], [1.948, -0.934, -2.379], [2.583, -1.071, -1.142], [1.978, -0.6, 0.013], [0.723, 0.011, -0.026], [0.097, 0.507, 1.229], [-0.361, -0.464, 2.247], [-1.346, 0.312, 1.475], [-2.122, 1.298, 2.265], [-3.576, 1.211, 2.364], [-2.955, 2.177, 1.506], [0.097, 0.148, -1.263], [0.697, -0.319, -2.426], [3.53, -1.53, -3.503], [2.215, -1.031, -4.388], [3.551, -1.551, -1.089], [2.484, -0.713, 0.963], [0.559, 1.379, 1.679], [-0.295, -1.396, 1.848], [-1.908, -0.205, 0.707], [-1.574, 1.773, 3.071], [-4.082, 1.626, 3.226], [-4.091, 0.411, 1.848], [-0.869, 0.632, -1.321], [0.192, -0.206, -3.376]]}

# O=C(S)/C=C/[C@@H](O)c1ccc(F)cc1

Bonds of each atom but hydrogen, with their lengths:
O1: C2 1.206
C2: O1 1.206, S3 1.787, C4 1.480
S3: C2 1.787, H15 1.337
C4: C2 1.480, C5 1.334, H16 1.081
C5: C4 1.334, C6 1.493, H17 1.084
C6: C5 1.493, O7 1.418, C8 1.514, H18 1.098
O7: C6 1.418, H19 0.960
C8: C6 1.514, C9 1.396, C14 1.390
C9: C8 1.396, C10 1.388, H20 1.081
C10: C9 1.388, C11 1.385, H21 1.080
C11: C10 1.385, F12 1.342, C13 1.382
F12: C11 1.342
C13: C11 1.382, C14 1.393, H22 1.079
C14: C8 1.390, C13 1.393, H23 1.083

Double bonds: O1=C2, C4=C5
Aromatic bonds: C8:C9, C8:C14, C9:C10, C10:C11, C11:C13, C13:C14

C6 [C@@H]: H18, O7, C8 clockwise seen from C5
C4=C5 E: C2 and C6 on opposite sides

{"atoms": ["O", "C", "S", "C", "C", "C", "O", "C", "C", "C", "C", "F", "C", "C", "H", "H", "H", "H", "H", "H", "H", "H", "H"],
 "positions": [[-1.143, -3.449, -1.682], [-2.027, -2.787, -1.197], [-3.623, -3.47, -0.772], [-1.938, -1.343, -0.887], [-0.816, -0.676, -1.16], [-0.606, 0.776, -0.881], [-1.811, 1.31, -0.358], [0.56, 0.974, 0.064], [0.454, 0.557, 1.392], [1.513, 0.729, 2.272], [2.677, 1.311, 1.799], [3.705, 1.477, 2.646], [2.819, 1.73, 0.49], [1.742, 1.558, -0.376], [-3.302, -4.702, -1.179], [-2.794, -0.85, -0.448], [0.018, -1.209, -1.603], [-0.356, 1.265, -1.832], [-1.636, 2.214, -0.085], [-0.464, 0.099, 1.733], [1.451, 0.418, 3.304], [3.744, 2.181, 0.167], [1.83, 1.886, -1.404]]}

# COCC[C@@H](F)[N+](=O)[O-]

Bonds of each atom but hydrogen, with their lengths:
C1: O2 1.411, H10 1.095, H11 1.085, H12 1.093
O2: C1 1.411, C3 1.409
C3: O2 1.409, C4 1.513, H13 1.095, H14 1.096
C4: C3 1.513, C5 1.509, H15 1.091, H16 1.089
C5: C4 1.509, F6 1.354, N7 1.510, H17 1.085
F6: C5 1.354
N7: C5 1.510, O8 1.221, O9 1.213
O8: N7 1.221
O9: N7 1.213

Double bond: N7=O8

C5 [C@@H]: H17, F6, N7 clockwise seen from C4

{"atoms": ["C", "O", "C", "C", "C", "F", "N", "O", "O", "H", "H", "H", "H", "H", "H", "H", "H"],
 "positions": [[0.455, 1.499, 2.267], [-0.173, 0.758, 1.244], [0.639, -0.303, 0.796], [-0.1, -1.01, -0.319], [-0.361, -0.065, -1.466], [0.801, 0.364, -2.012], [-1.133, -0.803, -2.534], [-2.322, -0.945, -2.294], [-0.534, -1.223, -3.501], [1.397, 1.932, 1.916], [-0.224, 2.296, 2.551], [0.659, 0.871, 3.138], [1.6, 0.08, 0.437], [0.837, -1.007, 1.612], [0.492, -1.849, -0.688], [-1.057, -1.381, 0.044], [-0.975, 0.786, -1.19]]}

# C/N=C(\CN(C)C)C(F)F

Bonds of each atom but hydrogen, with their lengths:
C1: N2 1.452, H11 1.090, H12 1.089, H13 1.088
N2: C1 1.452, C3 1.269
C3: N2 1.269, C4 1.514, C8 1.504
C4: C3 1.514, N5 1.455, H14 1.101, H15 1.091
N5: C4 1.455, C6 1.455, C7 1.452
C6: N5 1.455, H16 1.100, H17 1.087, H18 1.088
C7: N5 1.452, H19 1.089, H20 1.088, H21 1.101
C8: C3 1.504, F9 1.361, F10 1.363, H22 1.085
F9: C8 1.361
F10: C8 1.363

Double bond: N2=C3

N2=C3 E: C1 and C8 on opposite sides

{"atoms": ["C", "N", "C", "C", "N", "C", "C", "C", "F", "F", "H", "H", "H", "H", "H", "H", "H", "H", "H", "H", "H", "H"],
 "positions": [[0.828, 2.283, 0.586], [1.645, 1.329, -0.142], [1.344, 0.096, -0.118], [0.186, -0.567, 0.597], [-1.102, -0.043, 0.169], [-1.355, -0.347, -1.231], [-2.154, -0.603, 0.999], [2.281, -0.802, -0.878], [2.812, -1.73, -0.036], [1.598, -1.497, -1.831], [0.247, 1.845, 1.397], [0.132, 2.745, -0.112], [1.484, 3.06, 0.973], [0.254, -1.656, 0.449], [0.292, -0.382, 1.667], [-1.361, -1.429, -1.428], [-2.321, 0.064, -1.513], [-0.59, 0.108, -1.857], [-1.977, -0.343, 2.042], [-3.113, -0.186, 0.697], [-2.212, -1.699, 0.918], [3.084, -0.244, -1.349]]}